Heats of reaction (calculated, isolated molecules, 298.15 K, ±4 kJ/mol):

reaction: ΔH (kJ/mol)
COc1cccc(N)n1 + ClCl -> COc1cc(Cl)cc(N)n1 + Cl: -124.1
COc1cccc(N)n1 + O[N+](=O)[O-] -> COc1ccc([N+](=O)[O-])c(N)n1 + O: -141.6
COc1cccc(N)n1 + ClCl -> COc1nc(N)ccc1Cl + Cl: -112.1
COc1cccc(N)n1 + ClCl -> Nc1cccc(OCCl)n1 + Cl: -125.6
N#CCC1C(=O)OCC1Oc1ccccc1 + O -> NC(=O)CC1C(=O)OCC1Oc1ccccc1: -82.2
N#CCC1C(=O)OCC1Oc1ccccc1 + ClCl -> N#CCC1C(=O)OC(Cl)C1Oc1ccccc1 + Cl: -128.2
N#CCC1C(=O)OCC1Oc1ccccc1 + ClCl -> N#CCC1C(=O)OCC1Oc1ccc(Cl)cc1 + Cl: -119.0
N#CCC1C(=O)OCC1Oc1ccccc1 + C -> CC#N + CC1C(=O)OCC1Oc1ccccc1: 4.8
CC(=O)Nc1cccc(NCC(C)C)c1 + O[N+](=O)[O-] -> CC(=O)Nc1cc(NCC(C)C)ccc1[N+](=O)[O-] + O: -144.8
CC(=O)Nc1cccc(NCC(C)C)c1 + O[N+](=O)[O-] -> CC(=O)Nc1cc(NCC(C)C)cc([N+](=O)[O-])c1 + O: -132.3
CC(=O)Nc1cccc(NCC(C)C)c1 + ClCl -> CC(=O)Nc1cccc(NCC(C)C)c1Cl + Cl: -126.2
CC(=O)Nc1cccc(NCC(C)C)c1 + ClCl -> CC(=O)Nc1cccc(NCC(C)CCl)c1 + Cl: -117.0